**Bond strengths (calculated, gas phase, 298.15 K, some bonds left out, machine-learned potential, ±0.5 kcal/mol)**

**NC(CC(F)F)C(=O)O**

bond	radicals formed	bond dissociation enthalpy (kcal/mol)
C-C	N[CH]C(=O)O + [CH2]C(F)F	72.5
C-H	N[C](CC(F)F)C(=O)O + hydrogen atom ([H])	78.6
C-N	amino radical ([NH2]) + O=C(O)[CH]CC(F)F	81.1
C-C	N[CH]CC(F)F + O=[C]O	85.1
C-C	[CH2]C(N)C(=O)O + F[CH]F	96.5
C-H	NC(C[C](F)F)C(=O)O + hydrogen atom ([H])	102.5
N-H	[NH]C(CC(F)F)C(=O)O + hydrogen atom ([H])	102.9
C-H	NC([CH]C(F)F)C(=O)O + hydrogen atom ([H])	103.2
C-O	NC([C]=O)CC(F)F + hydroxyl radical ([OH])	109.0
C-F	NC(C[CH]F)C(=O)O + fluorine atom ([F])	121.2

**NCc1cccc(OCC(F)(F)F)c1**

bond	radicals formed	bond dissociation enthalpy (kcal/mol)
C-O	NCc1cccc([O])c1 + [CH2]C(F)(F)F	64.9
C-N	amino radical ([NH2]) + [CH2]c1cccc(OCC(F)(F)F)c1	73.0
C-H	N[CH]c1cccc(OCC(F)(F)F)c1 + hydrogen atom ([H])	79.9
C-C	[CH2]Oc1cccc(CN)c1 + F[C](F)F	94.6
C-C	[CH2]N + FC(F)(F)COc1c[c]ccc1	95.3
C-H	NCc1cccc(O[CH]C(F)(F)F)c1 + hydrogen atom ([H])	96.6
N-H	[NH]Cc1cccc(OCC(F)(F)F)c1 + hydrogen atom ([H])	99.4
C-O	NCc1c[c]ccc1 + [O]CC(F)(F)F	101.7
C-H	NCc1c[c]cc(OCC(F)(F)F)c1 + hydrogen atom ([H])	112.2
C-H	NCc1[c]c(OCC(F)(F)F)ccc1 + hydrogen atom ([H])	112.6
C-H	NCc1cc[c]c(OCC(F)(F)F)c1 + hydrogen atom ([H])	112.8
C-H	NCc1[c]ccc(OCC(F)(F)F)c1 + hydrogen atom ([H])	113.6
C-F	NCc1cccc(OC[C](F)F)c1 + fluorine atom ([F])	126.9

**CC(=O)OCNC(=O)OCC=O**

bond	radicals formed	bond dissociation enthalpy (kcal/mol)
C-O	CC(=O)OCNC([O])=O + [CH2]C=O	80.7
C-C	[CH2]OC(=O)NCOC(C)=O + formyl radical ([CH]=O)	81.0
C-O	CC([O])=O + [CH2]NC(=O)OCC=O	87.0
C-H	CC(=O)OCNC(=O)O[CH]C=O + hydrogen atom ([H])	87.9
C-H	CC(=O)OCNC(=O)OC[C]=O + hydrogen atom ([H])	89.6
C-C	methyl radical ([CH3]) + O=[C]OCNC(=O)OCC=O	95.1
C-H	[CH2]C(=O)OCNC(=O)OCC=O + hydrogen atom ([H])	98.5
C-H	CC(=O)O[CH]NC(=O)OCC=O + hydrogen atom ([H])	99.2
C-N	[CH2]OC(C)=O + [NH]C(=O)OCC=O	100.2
C-O	CC(=O)OCN[C]=O + [O]CC=O	100.3
C-O	acetyl radical (C[C]=O) + [O]CNC(=O)OCC=O	101.0
C-N	CC(=O)OC[NH] + O=[C]OCC=O	106.0
N-H	CC(=O)OC[N]C(=O)OCC=O + hydrogen atom ([H])	112.4

**NC1CCN([N+](=O)[O-])C(=O)C1**

bond	radicals formed	bond dissociation enthalpy (kcal/mol)
N-N	NC1CC[N]C(=O)C1 + O=[N+][O-]	45.0
C-N	amino radical ([NH2]) + O=C1C[CH]CCN1[N+](=O)[O-]	87.5
C-H	N[C]1CCN([N+](=O)[O-])C(=O)C1 + hydrogen atom ([H])	91.8
C-H	NC1[CH]C(=O)N([N+](=O)[O-])CC1 + hydrogen atom ([H])	95.6
C-H	NC1C[CH]N([N+](=O)[O-])C(=O)C1 + hydrogen atom ([H])	95.8
C-H	NC1[CH]CN([N+](=O)[O-])C(=O)C1 + hydrogen atom ([H])	101.9
N-H	[NH]C1CCN([N+](=O)[O-])C(=O)C1 + hydrogen atom ([H])	102.0